Bonds broken and formed (calculated, gas phase, 298.15 K, bond dissociation enthalpies in kJ/mol, ±2 kJ/mol)

CSCC=CCC(C)C + CCl (chloromethane) -> C (methane) + CSC(Cl)C=CCC(C)C: ΔH -18.6 kJ/mol
  broken: H-C in CSCC=CCC(C)C 348.5, C-Cl in CCl (chloromethane) 349.7
  formed: H-C in C (methane) 438.0, C-Cl in CSC(Cl)C=CCC(C)C 278.8

CCCC(C)(C)OC(C)=O + O (water) -> CO (methanol) + CCC(C)(C)OC(C)=O: ΔH 61.9 kJ/mol
  broken: C-C in CCCC(C)(C)OC(C)=O 372.4, O-H in O (water) 496.4
  formed: C-O in CO (methanol) 384.1, C-H in CCC(C)(C)OC(C)=O 422.8

NC1CCN(C(F)(F)F)CC1 + Br (hydrogen bromide) -> NC1CCN(Br)CC1 + FC(F)F (fluoroform): ΔH 122.1 kJ/mol
  broken: N-C in NC1CCN(C(F)(F)F)CC1 409.2, Br-H in Br (hydrogen bromide) 364.7
  formed: N-Br in NC1CCN(Br)CC1 205.7, C-H in FC(F)F (fluoroform) 446.1

C=CC(CF)OC=Cc1ccc(C)cc1 + C (methane) -> Cc1ccc(C=COC(C)CF)cc1 + C=C (ethylene): ΔH 14.5 kJ/mol
  broken: C-C in C=CC(CF)OC=Cc1ccc(C)cc1 402.4, C-H in C (methane) 438.0
  formed: C-C in Cc1ccc(C=COC(C)CF)cc1 363.8, C-H in C=C (ethylene) 462.1